Tautomeric equilibria, calculated (isolated molecules, 298.15 K, ±0.4 kcal/mol)

tautomer A                         tautomer B                    ΔH (A to B) (kcal/mol)  ΔG (A to B) (kcal/mol)
[O-][N+](O)=C1CSC1F                O=[N+]([O-])C1CSC1F           -13.0                   -12.7
C=C(O)CC#CCN(C)C                   CC(=O)CC#CCN(C)C              -11.2                   -11.8
CC(O)=CC#CCN(C)C                   CC(=O)CC#CCN(C)C              -2.4                    -2.9
C#CC1=C([N+](=O)[O-])NC(=CCO)N=N1  C#Cc1nnc(CCO)nc1[N+](=O)[O-]  -21.4                   -21.0
C#CC1=NNC(=CCO)N=C1[N+](=O)[O-]    C#Cc1nnc(CCO)nc1[N+](=O)[O-]  -12.4                   -12.2
OC=CC=C(O)C1CC1                    O=CCCC(=O)C1CC1               -19.2                   -19.3
O=CCC=C(O)C1CC1                    O=CCCC(=O)C1CC1               -13.1                   -13.8
OC=CCC(O)=C1CC1                    O=CCCC(=O)C1CC1               -31.3                   -31.7
O=C(CC=CO)C1CC1                    O=CCCC(=O)C1CC1               -8.0                    -8.5